Enthalpies of homolysis, calculated (isolated molecules, 298.15 K, machine-learned potential, ±0.5 kcal/mol):

CNC(=O)C(N)c1ccco1

| bond | radicals formed | enthalpy of homolysis (kcal/mol) |
| --- | --- | --- |
| C-H | CNC(=O)C(N)c1[c]cco1 + [H] | 120.7 |
| C-H | CNC(=O)C(N)c1c[c]co1 + [H] | 119.7 |
| C-H | CNC(=O)C(N)c1cc[c]o1 + [H] | 119.7 |
| N-H | C[N]C(=O)C(N)c1ccco1 + [H] | 109.3 |
| N-H | CNC(=O)C([NH])c1ccco1 + [H] | 100.8 |
| C-N | C[NH] + NC([C]=O)c1ccco1 | 99.4 |
| C-N | [CH3] + [NH]C(=O)C(N)c1ccco1 | 96.4 |
| C-C | CNC(=O)[CH]N + [c]1ccco1 | 94.5 |
| C-H | [CH2]NC(=O)C(N)c1ccco1 + [H] | 93.2 |
| C-H | CNC(=O)[C](N)c1ccco1 + [H] | 73.0 |
| C-C | CN[C]=O + N[CH]c1ccco1 | 68.1 |
| C-N | CNC(=O)[CH]c1ccco1 + [NH2] | 67.6 |

COC(=O)CC(Br)[Si](C)(C)C

| bond | radicals formed | enthalpy of homolysis (kcal/mol) |
| --- | --- | --- |
| C-H | [CH2][Si](C)(C)C(Br)CC(=O)OC + [H] | 101.4 |
| C-O | C[O] + C[Si](C)(C)C(Br)C[C]=O | 101.1 |
| C-H | [CH2]OC(=O)CC(Br)[Si](C)(C)C + [H] | 99.7 |
| C-H | COC(=O)C[C](Br)[Si](C)(C)C + [H] | 94.0 |
| C-Si | COC(=O)CC(Br)[Si](C)C + [CH3] | 92.2 |
| C-H | COC(=O)[CH]C(Br)[Si](C)(C)C + [H] | 91.0 |
| C-C | CO[C]=O + [CH2]C(Br)[Si](C)(C)C | 90.1 |
| C-Si | COC(=O)C[CH]Br + C[Si](C)C | 90.1 |
| C-O | [CH3] + C[Si](C)(C)C(Br)CC([O])=O | 88.3 |
| C-C | [CH2]C(=O)OC + C[Si](C)(C)[CH]Br | 81.0 |
| C-Br | COC(=O)C[CH][Si](C)(C)C + [Br] | 69.0 |

CCOc1c(N)n[nH]c1OC

| bond | radicals formed | enthalpy of homolysis (kcal/mol) |
| --- | --- | --- |
| C-N | CCOc1[c]n[nH]c1OC + [NH2] | 109.5 |
| C-O | CCOc1[c][nH]nc1N + C[O] | 105.3 |
| C-H | [CH2]COc1c(N)n[nH]c1OC + [H] | 102.5 |
| C-O | CC[O] + COc1[c]c(N)n[nH]1 | 102.3 |
| C-H | [CH2]Oc1[nH]nc(N)c1OCC + [H] | 98.2 |
| C-H | C[CH]Oc1c(N)n[nH]c1OC + [H] | 96.0 |
| N-H | CCOc1c([NH])n[nH]c1OC + [H] | 88.8 |
| C-C | [CH3] + [CH2]Oc1c(N)n[nH]c1OC | 88.8 |
| N-H | CCOC1=C(OC)[N]N=C1N + [H] | 87.0 |
| C-O | [CH2]C + COc1[nH]nc(N)c1[O] | 52.0 |
| C-O | CCOc1c(N)n[nH]c1[O] + [CH3] | 46.5 |

COc1ccccc1O

| bond | radicals formed | enthalpy of homolysis (kcal/mol) |
| --- | --- | --- |
| C-H | COc1ccc[c]c1O + [H] | 114.8 |
| C-H | COc1c[c]ccc1O + [H] | 113.4 |
| C-H | COc1cc[c]cc1O + [H] | 113.4 |
| C-H | COc1[c]cccc1O + [H] | 112.7 |
| C-O | COc1[c]cccc1 + [OH] | 112.2 |
| C-O | C[O] + Oc1[c]cccc1 | 103.2 |
| C-H | [CH2]Oc1ccccc1O + [H] | 98.0 |
| O-H | COc1ccccc1[O] + [H] | 87.1 |
| C-O | [CH3] + [O]c1ccccc1O | 57.2 |

CCC(C)(C)[Si](C)(C)C

| bond | radicals formed | enthalpy of homolysis (kcal/mol) |
| --- | --- | --- |
| C-H | [CH2][Si](C)(C)C(C)(C)CC + [H] | 100.7 |
| C-H | [CH2]CC(C)(C)[Si](C)(C)C + [H] | 100.4 |
| C-H | [CH2]C(C)(CC)[Si](C)(C)C + [H] | 98.1 |
| C-H | C[CH]C(C)(C)[Si](C)(C)C + [H] | 96.2 |
| C-Si | CCC(C)(C)[Si](C)C + [CH3] | 91.8 |
| C-C | [CH3] + [CH2]C(C)(C)[Si](C)(C)C | 85.2 |
| C-Si | CC[C](C)C + C[Si](C)C | 82.8 |
| C-C | CC[C](C)[Si](C)(C)C + [CH3] | 81.9 |
| C-C | [CH2]C + C[C](C)[Si](C)(C)C | 80.6 |

NC(=O)c1cccc(C(=O)CC2CC2)c1

| bond | radicals formed | enthalpy of homolysis (kcal/mol) |
| --- | --- | --- |
| C-H | NC(=O)c1c[c]cc(C(=O)CC2CC2)c1 + [H] | 113.2 |
| C-H | NC(=O)c1cc[c]c(C(=O)CC2CC2)c1 + [H] | 112.1 |
| C-H | NC(=O)c1[c]ccc(C(=O)CC2CC2)c1 + [H] | 111.1 |
| N-H | [NH]C(=O)c1cccc(C(=O)CC2CC2)c1 + [H] | 111.0 |
| C-H | NC(=O)c1[c]c(C(=O)CC2CC2)ccc1 + [H] | 110.5 |
| C-H | NC(=O)c1cccc(C(=O)CC2[CH]C2)c1 + [H] | 109.0 |
| C-H | NC(=O)c1cccc(C(=O)C[C]2CC2)c1 + [H] | 106.5 |
| C-C | N[C]=O + O=C(CC1CC1)c1c[c]ccc1 | 100.8 |
| C-N | [NH2] + O=[C]c1cccc(C(=O)CC2CC2)c1 | 98.6 |
| C-C | NC(=O)c1c[c]ccc1 + O=[C]CC1CC1 | 98.2 |
| C-C | [CH2]C(=O)c1cccc(C(N)=O)c1 + [CH]1CC1 | 92.8 |
| C-H | NC(=O)c1cccc(C(=O)[CH]C2CC2)c1 + [H] | 89.1 |
| C-C | NC(=O)c1cccc([C]=O)c1 + [CH2]C1CC1 | 81.7 |

CC#CP(C)C

| bond | radicals formed | enthalpy of homolysis (kcal/mol) |
| --- | --- | --- |
| C-C | [CH3] + [C]#CP(C)C | 116.5 |
| C-P | [C]#CC + C[P]C | 110.7 |
| C-H | [CH2]P(C)C#CC + [H] | 98.6 |
| C-H | [CH2]C#CP(C)C + [H] | 89.2 |
| C-P | CC#C[P]C + [CH3] | 69.9 |